# Computed conformers of OC[C@H]1N[C@]2(COc3ccn[nH]3)CCN(/C=N\O)C[C@@H]12 (gas phase, atoms numbered as in the SMILES, hydrogens last, ±0.004 eV)

conformer: shape | energy above the lowest (eV)
- 1: H21-O1-C2-C3 175°; O1-C2-C3-N4 -60°; N4-C5-C6-O7 -58°; C5-C6-O7-C8 -178°; C6-O7-C8-C9 2° | 0.000
- 2: H21-O1-C2-C3 -44°; O1-C2-C3-N4 50°; N4-C5-C6-O7 -82°; C5-C6-O7-C8 178°; C6-O7-C8-C9 4°; hydrogen bond O1-H···N4 2.22 Å | 0.014
- 3: H21-O1-C2-C3 -25°; O1-C2-C3-N4 30°; N4-C5-C6-O7 54°; C5-C6-O7-C8 -149°; C6-O7-C8-C9 -42°; hydrogen bond O1-H···N4 2.02 Å; hydrogen bond N12-H···O1 2.13 Å | 0.015
- 4: H21-O1-C2-C3 -65°; O1-C2-C3-N4 -176°; N4-C5-C6-O7 -61°; C5-C6-O7-C8 179°; C6-O7-C8-C9 0° | 0.030
- 5: H21-O1-C2-C3 173°; O1-C2-C3-N4 44°; N4-C5-C6-O7 162°; C5-C6-O7-C8 -179°; C6-O7-C8-C9 -5° | 0.079